Computed bond lengths and angles (isolated molecules, atoms numbered as in the SMILES, hydrogens last):

O/N=C\c1nc(CCCc2cc3ccccc3o2)co1:

bond	length (Å)
O1-N2	1.363
N2=C3	1.288
C3-C4	1.446
C4:N5	1.302
N5:C6	1.390
C6-C7	1.490
C7-C8	1.535
C8-C9	1.529
C9-C10	1.490
C10:C11	1.355
C11:C12	1.440
C12:C13	1.398
C13:C14	1.387
C14:C15	1.403
C15:C16	1.388
C16:C17	1.384
C17:O18	1.364
C6:C19	1.353
C19:O20	1.368
O20:C4	1.348
O18:C10	1.371
C17:C12	1.397

angle	value (degrees)
O1-N2-C3	117.7
N2-C3-C4	126.2
C3-C4-N5	127.9
C3-C4-O20	118.3
N5-C4-O20	113.8
C4-N5-C6	105.2
N5-C6-C7	122.1
N5-C6-C19	107.8
C7-C6-C19	130.0
C6-C7-C8	114.4
C7-C8-C9	114.7
C8-C9-C10	113.8
C9-C10-C11	133.2
C9-C10-O18	115.2

O/N=C\c1nc(CCc2cnncn2)n[nH]1:

bond	length (Å)
O1-N2	1.399
N2=C3	1.280
C3-C4	1.452
C4:N5	1.328
N5:C6	1.359
C6-C7	1.490
C7-C8	1.534
C8-C9	1.497
C9:C10	1.401
C10:N11	1.325
N11:N12	1.335
N12:C13	1.327
C13:N14	1.338
C6:N15	1.327
N15:N16	1.344
N16:C4	1.345
N14:C9	1.326

angle	value (degrees)
O1-N2-C3	111.8
N2-C3-C4	128.8
C3-C4-N5	123.3
C3-C4-N16	127.2
N5-C4-N16	109.4
C4-N5-C6	103.1
N5-C6-C7	123.1
N5-C6-N15	114.3
C7-C6-N15	122.5
C6-C7-C8	111.6
C7-C8-C9	110.8
C8-C9-C10	122.2
C8-C9-N14	118.4
C10-C9-N14	119.4

O/N=C/c1nc(Cl)ns1:

bond	length (Å)
O1-N2	1.381
N2=C3	1.277
C3-C4	1.453
C4:N5	1.312
N5:C6	1.362
C6-Cl7	1.706
C6:N8	1.307
N8:S9	1.648
S9:C4	1.715

angle	value (degrees)
O1-N2-C3	111.1
N2-C3-C4	117.8
C3-C4-N5	122.6
C3-C4-S9	125.1
N5-C4-S9	112.3
C4-N5-C6	107.3
N5-C6-Cl7	118.8
N5-C6-N8	120.9
Cl7-C6-N8	120.2
C6-N8-S9	107.1
N8-S9-C4	92.4